## Computed conformers (gas phase, atoms numbered as in the SMILES, hydrogens last, machine-learned potential, ±0.4 kJ/mol)

### CS(=O)(=O)CNc1cccc(Br)c1

conformer,shape,energy above the lowest (kJ/mol)
1,C1-S2-C5-N6 71°; S2-C5-N6-C7 -81°; C5-N6-C7-C8 144°,0.0
2,C1-S2-C5-N6 70°; S2-C5-N6-C7 -180°; C5-N6-C7-C8 -166°,4.5
3,C1-S2-C5-N6 69°; S2-C5-N6-C7 -179°; C5-N6-C7-C8 16°,5.2
4,C1-S2-C5-N6 -168°; S2-C5-N6-C7 -79°; C5-N6-C7-C8 167°,12.4
5,C1-S2-C5-N6 -165°; S2-C5-N6-C7 -80°; C5-N6-C7-C8 -13°,12.7

### CS(=O)(=O)CNc1cccc(C#N)c1

conformer,shape,energy above the lowest (kJ/mol)
1,C1-S2-C5-N6 72°; S2-C5-N6-C7 -82°; C5-N6-C7-C8 144°,0.0
2,C1-S2-C5-N6 70°; S2-C5-N6-C7 -84°; C5-N6-C7-C8 -35°,1.5
3,C1-S2-C5-N6 -71°; S2-C5-N6-C7 -180°; C5-N6-C7-C8 166°,3.3
4,C1-S2-C5-N6 -70°; S2-C5-N6-C7 180°; C5-N6-C7-C8 -15°,4.3
5,C1-S2-C5-N6 -168°; S2-C5-N6-C7 -79°; C5-N6-C7-C8 165°,9.3